**Reaction enthalpies from bond strengths, computed (gas phase, 298.15 K, bond dissociation enthalpies in kJ/mol, machine-learned potential, ±2 kJ/mol)**

COC(=O)CC(C(=O)O)S(C)(=O)=O + C → CC + CS(=O)(=O)C(CC(=O)O)C(=O)O; broken C-O in COC(=O)CC(C(=O)O)S(C)(=O)=O 375.6, C-H in C 438.0; formed C-C in CC 376.5, O-H in CS(=O)(=O)C(CC(=O)O)C(=O)O 465.9; ΔH 813.6 - 842.4 = -28.8 kJ/mol